**Reaction energies (calculated, gas phase, 298.15 K, ±0.7 kcal/mol)**

reaction: ΔH (kcal/mol)
- C=NC(=O)Cc1ccco1 + chlorine (ClCl) → C=NC(=O)Cc1cc(Cl)co1 + hydrogen chloride (Cl): -25.8
- C=NC(=O)Cc1ccco1 + chlorine (ClCl) → C=NC(=O)C(Cl)c1ccco1 + hydrogen chloride (Cl): -24.2